# Bonds broken and formed (computed, gas phase, 298.15 K, bond dissociation enthalpies in kJ/mol, machine-learned potential, ±1.9 kJ/mol)

Cc1n[nH]cc1Cl + C -> CC + Clc1cn[nH]c1; broken C-C in Cc1n[nH]cc1Cl 468.9, C-H in C 438.0; formed C-C in CC 376.5, C-H in Clc1cn[nH]c1 497.7; ΔH 906.9 - 874.2 = 32.7 kJ/mol

ClC=CC=CBr + OO -> OC=CBr + OC=CCl; broken C-C in ClC=CC=CBr 488.8, O-O in OO 209.5; formed C-O in OC=CBr 462.1, C-O in OC=CCl 468.1; ΔH 698.3 - 930.2 = -231.9 kJ/mol